Relaxed molecules, calculated positions (Å). Atoms in the order of the SMILES, hydrogens last

## C#CN(O)C(=O)O

Positions:
C1 1.676 0.794 -1.612
C2 0.705 0.474 -0.979
N3 -0.390 0.123 -0.294
O4 -1.620 0.396 -0.902
C5 -0.463 -0.453 0.936
O6 -1.529 -0.708 1.453
O7 0.741 -0.686 1.462
H8 2.537 1.076 -2.162
H9 -2.238 0.070 -0.223
H10 0.581 -1.087 2.323

## COc1ccc(C[C@H](Cl)Oc2ccccc2)cc1

Positions:
C1 2.750 2.667 3.275
O2 1.337 2.683 3.260
C3 0.714 1.589 2.747
C4 1.371 0.461 2.265
C5 0.627 -0.606 1.766
C6 -0.762 -0.573 1.741
C7 -1.559 -1.714 1.168
C8 -1.767 -1.542 -0.324
Cl9 -2.912 -2.819 -0.911
O10 -0.538 -1.658 -0.947
C11 -0.378 -1.126 -2.204
C12 -1.424 -0.709 -3.019
C13 -1.128 -0.180 -4.275
C14 0.182 -0.076 -4.717
C15 1.218 -0.507 -3.889
C16 0.942 -1.030 -2.637
C17 -1.403 0.569 2.229
C18 -0.681 1.639 2.726
H19 3.130 1.847 3.886
H20 3.155 2.583 2.266
H21 3.054 3.613 3.710
H22 2.449 0.397 2.273
H23 1.143 -1.478 1.388
H24 -2.539 -1.772 1.640
H25 -1.055 -2.667 1.323
H26 -2.245 -0.594 -0.563
H27 -2.451 -0.812 -2.708
H28 -1.941 0.142 -4.911
H29 0.398 0.332 -5.692
H30 2.244 -0.431 -4.221
H31 1.730 -1.365 -1.977
H32 -2.485 0.616 2.226
H33 -1.174 2.521 3.110

## CC#C/C=C\C=C\OC(C)=O

Positions:
C1 -1.057 4.280 -1.372
C2 -0.209 3.523 -0.459
C3 0.496 2.898 0.299
C4 1.342 2.190 1.198
C5 1.363 0.846 1.316
C6 0.534 -0.054 0.549
C7 0.607 -1.377 0.715
O8 -0.200 -2.199 -0.038
C9 -0.082 -3.542 0.168
C10 -1.022 -4.284 -0.728
O11 0.676 -4.027 0.960
H12 -0.590 5.229 -1.632
H13 -2.024 4.490 -0.918
H14 -1.228 3.723 -2.292
H15 2.003 2.781 1.818
H16 2.046 0.405 2.031
H17 -0.157 0.363 -0.172
H18 1.263 -1.882 1.408
H19 -2.043 -3.958 -0.538
H20 -0.926 -5.348 -0.545
H21 -0.791 -4.057 -1.766

## Cc1ccc(C(=O)CCC(=O)CC#N)cc1

Positions:
C1 -4.617 2.252 -0.960
C2 -3.290 1.624 -0.645
C3 -2.306 1.506 -1.625
C4 -1.066 0.954 -1.327
C5 -0.789 0.500 -0.038
C6 0.518 -0.105 0.325
O7 0.716 -0.553 1.441
C8 1.616 -0.162 -0.717
C9 2.880 -0.750 -0.118
C10 2.646 -2.181 0.313
O11 1.978 -2.948 -0.335
C12 3.270 -2.633 1.630
C13 4.650 -2.182 1.779
N14 5.741 -1.808 1.861
C15 -1.774 0.611 0.947
C16 -3.005 1.166 0.644
H17 -5.408 1.827 -0.347
H18 -4.588 3.325 -0.764
H19 -4.878 2.115 -2.007
H20 -2.512 1.846 -2.630
H21 -0.324 0.870 -2.109
H22 1.271 -0.776 -1.552
H23 1.798 0.840 -1.108
H24 3.224 -0.157 0.727
H25 3.683 -0.761 -0.858
H26 3.215 -3.717 1.695
H27 2.667 -2.195 2.426
H28 -1.553 0.252 1.941
H29 -3.763 1.244 1.413

## Cc1ccc(CO[N+](=O)[O-])cc1

Positions:
C1 2.662 -1.310 1.683
C2 1.478 -0.604 1.087
C3 0.179 -0.945 1.468
C4 -0.918 -0.316 0.900
C5 -0.742 0.670 -0.071
C6 -1.934 1.340 -0.681
O7 -2.759 0.416 -1.432
N8 -2.200 0.046 -2.665
O9 -1.223 0.646 -3.039
O10 -2.803 -0.839 -3.202
C11 0.549 1.015 -0.455
C12 1.647 0.388 0.124
H13 3.557 -0.694 1.627
H14 2.865 -2.240 1.147
H15 2.484 -1.565 2.726
H16 0.028 -1.709 2.220
H17 -1.919 -0.591 1.207
H18 -1.653 2.175 -1.316
H19 -2.637 1.679 0.076
H20 0.695 1.769 -1.217
H21 2.645 0.669 -0.183

## C=CO[C@H](/C=C/C(=C)C)Cc1ccccc1

Positions:
C1 1.049 3.174 1.729
C2 0.738 3.191 0.433
O3 -0.101 2.370 -0.246
C4 -0.757 1.341 0.498
C5 0.193 0.239 0.852
C6 0.214 -0.362 2.047
C7 1.067 -1.496 2.395
C8 1.003 -2.023 3.627
C9 1.993 -2.040 1.349
C10 -1.902 0.845 -0.390
C11 -1.440 0.087 -1.605
C12 -1.014 0.761 -2.750
C13 -0.551 0.057 -3.855
C14 -0.507 -1.333 -3.832
C15 -0.933 -2.015 -2.698
C16 -1.397 -1.307 -1.593
H17 0.675 2.441 2.425
H18 1.728 3.926 2.097
H19 1.154 3.927 -0.240
H20 -1.183 1.779 1.407
H21 0.842 -0.089 0.050
H22 -0.446 -0.003 2.831
H23 1.619 -2.865 3.912
H24 0.331 -1.619 4.372
H25 2.702 -1.277 1.023
H26 2.554 -2.889 1.734
H27 1.438 -2.362 0.467
H28 -2.491 1.716 -0.686
H29 -2.537 0.206 0.224
H30 -1.037 1.842 -2.766
H31 -0.225 0.594 -4.735
H32 -0.150 -1.880 -4.692
H33 -0.906 -3.095 -2.673
H34 -1.727 -1.841 -0.711

## C[C@H]1CC[C@H]([SiH3])C1

Positions:
C1 1.311 -2.194 -0.706
C2 0.729 -1.034 0.083
C3 1.547 0.254 0.004
C4 0.564 1.317 0.484
C5 -0.750 0.933 -0.227
Si6 -2.280 1.516 0.669
C7 -0.677 -0.612 -0.391
H8 1.399 -1.927 -1.760
H9 0.677 -3.078 -0.636
H10 2.302 -2.463 -0.341
H11 0.665 -1.318 1.137
H12 2.464 0.210 0.590
H13 1.821 0.450 -1.038
H14 0.455 1.239 1.570
H15 0.874 2.337 0.259
H16 -0.740 1.390 -1.220
H17 -2.280 2.986 0.831
H18 -2.310 0.894 2.012
H19 -3.507 1.123 -0.055
H20 -1.448 -1.137 0.176
H21 -0.819 -0.885 -1.438

## O=C(CCF)OC(=O)CCCl

Positions:
O1 -0.742 0.193 1.917
C2 -0.141 -0.641 1.303
C3 1.013 -1.456 1.818
C4 2.203 -1.384 0.889
F5 2.550 -0.051 0.712
O6 -0.451 -1.007 0.026
C7 -1.294 -0.205 -0.746
O8 -2.078 -0.742 -1.461
C9 -1.063 1.284 -0.668
C10 -1.374 1.947 -1.990
Cl11 -0.151 1.513 -3.217
H12 0.692 -2.495 1.902
H13 1.264 -1.083 2.807
H14 1.970 -1.796 -0.090
H15 3.061 -1.898 1.315
H16 -1.728 1.673 0.104
H17 -0.043 1.494 -0.353
H18 -2.336 1.628 -2.377
H19 -1.351 3.027 -1.891